# Geometry, calculated (gas phase, Å, at the energy minimum)

24
C7H14O2Si
H -0.14 2.64 0.44
H 3.41 0.23 -0.88
H -1.65 2.78 -1.53
C 0.26 -2.34 -0.44
C 0.76 -0.04 -0.17
H -0.02 0.47 1.77
O -0.64 -2.07 -1.20
H 2.27 2.27 -0.33
C -1.76 1.93 -0.87
H 0.42 0.01 -1.21
C -2.29 2.18 0.52
Si 2.42 0.85 0.02
H 0.60 -3.82 1.06
H -2.53 3.20 0.79
C 0.65 -3.73 -0.03
H -2.04 1.01 -1.35
H 1.68 -3.92 -0.32
C -0.36 0.47 0.73
H -1.19 -0.24 0.65
H -2.92 1.43 0.96
O 1.06 -1.43 0.14
H 2.87 0.74 1.42
H -0.01 -4.45 -0.49
C -0.84 1.83 0.32

Structure: CC(=O)O[C@H]([SiH3])CC1CC1